Calculated geometry (gas phase, Å, at the energy minimum)

CC(C)(C)C1(S(=O)(=O)[C@@H]2CC[C@@H](O)C[C@@H](N)O2)CCCC1, C15H29NO4S:

Rotational constants (GHz): 0.582, 0.186, 0.175

50
C15H29NO4S
H -0.7959 -1.4206 3.4625
N 3.0295 1.4351 0.5239
H 1.1611 -3.4153 0.1730
H -1.2606 1.6707 -2.5313
H 3.1270 0.4279 0.5041
H -1.3749 -4.6641 1.5380
H -2.0088 -3.1960 2.2648
C -0.7092 -1.3935 0.5853
C -1.9752 -0.6592 1.1044
H 0.0509 -4.6944 -0.3271
C 1.4461 3.7637 -2.0198
H -2.3708 -4.2839 -0.5348
C -0.3805 -0.5941 2.8837
C 0.2201 -3.6169 -0.3372
C 2.0800 1.8540 -0.4740
H 3.2883 3.5618 -0.9759
H -1.1666 1.4138 -0.2097
H 1.9136 3.8911 0.0837
H 2.1376 1.2483 -1.3797
H 1.8994 3.3131 -2.9062
H 0.3286 -3.3023 -1.3726
H 3.9368 1.8391 0.3414
H 0.2596 -0.0089 3.5413
H -0.2797 -3.5503 2.3437
C -1.5076 0.2260 2.2618
H -2.3153 0.4514 2.9563
C -0.2791 1.8685 -2.1067
O 1.2294 -0.9302 -1.1884
H 0.4432 1.4097 -2.7850
C -2.2254 -3.2042 -0.4796
H -0.4838 3.8663 -2.8694
H 0.9859 -1.9909 1.8583
H -3.1180 -2.7797 -0.0204
H -1.1014 1.1720 1.9003
S -0.1606 -0.6089 -0.9712
H -2.1400 -2.8140 -1.4881
C -0.2331 1.2084 -0.7304
O 1.5924 5.1635 -2.2213
H 1.0491 -0.3276 1.3211
C 2.2378 3.3270 -0.7951
C -0.0296 3.3760 -2.0086
C -1.1648 -3.6089 1.7131
C 0.3785 -1.1115 1.6613
O -1.1148 -0.8908 -2.0132
O 0.7833 1.6510 0.1169
C -0.9647 -2.9299 0.3498
H -2.6685 -1.4042 1.4897
H 1.2711 5.6103 -1.4344
H -2.5099 -0.1313 0.3149
H -0.5104 3.7828 -1.1133

CC(C)(C)C1(S(=O)(=O)[C@@H]2CC[C@@H](O)C[C@H](N)O2)CCCC1, C15H29NO4S:

Rotational constants (GHz): 0.566, 0.196, 0.166

50
C15H29NO4S
H -4.3603 0.5106 -2.2049
H -3.4174 -0.6754 -3.0856
S 0.2369 -1.0331 0.9028
H -2.4188 -1.1013 1.9740
C 1.0742 1.5879 0.9749
O 0.4821 -2.2299 0.1489
H 3.7590 -0.2776 3.2650
N -1.7386 1.1485 -2.8883
H 0.2699 1.5539 1.7090
H -1.5475 0.4583 -3.6020
C -2.2853 0.5311 -1.7264
H 2.0433 -0.7016 3.2756
H -2.1999 -2.2704 0.6803
H 2.6839 2.1943 -1.1770
C -2.4378 -1.2257 0.8931
H -0.8786 1.6353 -2.6781
H 2.5815 -2.3997 1.5040
C -3.8282 -0.9075 0.3469
C -1.3448 -0.3514 0.2912
H 0.9241 -0.2631 -1.4863
H 1.8996 2.1090 1.4549
H 1.4207 1.9186 -2.3669
H -4.5467 -1.4936 0.9238
H 3.8491 1.7036 0.9932
C 2.8796 -0.2438 1.3107
H -3.4260 -2.1995 -1.3025
C 1.5601 0.1753 0.5559
C 3.2703 -1.6998 1.0376
H -1.4278 0.6711 0.6761
C -3.5525 -0.2155 -2.1052
O 0.0486 -1.1194 2.3281
H 4.2401 0.5061 -0.2464
H -4.0931 0.1418 0.5041
H 4.2646 -1.8759 1.4503
H 2.6590 -0.2415 -1.3034
O -5.3706 -1.5118 -1.4420
C 0.7132 2.3164 -0.3196
C 1.7038 1.7397 -1.3292
H 2.5434 0.9795 3.0961
H -5.6670 -2.2856 -0.9590
O -1.3205 -0.3567 -1.1111
H 0.7815 3.3984 -0.2162
H 3.2991 -1.9233 -0.0280
C 1.7422 0.2483 -0.9873
C -3.9998 -1.2850 -1.1226
C 4.0304 0.6444 0.8128
H -2.5066 1.3144 -0.9946
H -0.3084 2.0799 -0.6196
C 2.7855 -0.0490 2.8292
H 4.9302 0.3708 1.3636

C#C[C@@]1(O)CC[C@@H](N(C)C)C1, C9H15NO:

Rotational constants (GHz): 2.299, 0.647, 0.587

26
C9H15NO
C -2.7868 1.1715 3.0309
H -1.0233 -1.6928 2.6858
H 2.5073 -1.0331 -1.9192
H 2.5838 1.8873 -1.8359
O -0.3835 -1.1505 2.2180
C -2.0198 0.5726 2.3187
H -3.4541 1.7068 3.6599
C -0.0515 0.6783 0.7717
C 1.6918 -0.4488 -2.3741
H -2.3482 -1.7404 0.5800
H -2.5365 -0.1458 -0.1413
C -0.6821 -1.1219 -0.7411
C 0.5179 -0.2467 -0.3066
C 2.1273 1.4064 -0.9725
H 0.9406 -1.1431 -2.7425
H 2.0948 0.1011 -3.2228
N 1.0993 0.4844 -1.4289
H -0.4118 -2.1754 -0.7583
H 0.6848 1.0346 1.4882
H 1.2854 -0.8861 0.1569
H 2.9203 0.8962 -0.4027
H -0.5411 1.5321 0.2999
H -0.9929 -0.8377 -1.7449
C -1.8094 -0.8464 0.2683
H 1.6936 2.1798 -0.3437
C -1.1057 -0.1823 1.4561

C=C(C)C=C=CC=O, C7H8O:

Rotational constants (GHz): 6.145, 0.839, 0.782

16
C7H8O
C -0.9268 0.5014 -0.6137
C -0.8729 1.1446 -1.7582
H 2.3157 -0.1815 1.5879
O -0.5610 0.9463 -4.0952
H 1.5010 1.1465 0.7468
H 0.9018 -1.3536 3.1212
C 0.2062 -0.4520 1.3450
C 1.5316 0.0643 0.8765
H -1.0006 2.2179 -1.8243
C -0.9659 -0.1828 0.5049
H -0.9124 -1.5071 2.7936
H -1.9239 -0.5653 0.8396
H 1.7906 -0.3659 -0.0917
H -0.5103 -0.6807 -2.9014
C -0.6298 0.4101 -3.0136
C 0.0566 -1.1422 2.4826

COc1ccc([C@@H]2CC[C@@H](C3CCC3)C2=O)cc1, C16H20O2:

Rotational constants (GHz): 1.309, 0.163, 0.156

38
C16H20O2
H -2.2442 0.0083 0.5062
H -2.4568 2.4594 0.6444
H -1.9656 0.3461 2.2104
O 0.4437 -5.5333 0.0049
H 0.5137 2.8635 -2.7699
C 0.4095 0.8817 -0.0994
C -0.4235 -3.4368 -0.5458
H -1.6140 4.1715 -1.7119
H 1.5564 -4.1954 2.1081
H -1.1707 -1.4975 -1.0019
C 0.7810 -2.2530 1.6444
H 0.4321 0.2869 1.9167
H 2.2717 -5.9853 0.8755
H 2.0026 3.3289 -1.9350
C 0.0182 -1.4663 0.7948
H 0.8409 -6.3515 1.8703
C -1.4874 2.0054 0.8413
H 1.2046 -7.3376 0.4372
C 0.3991 4.9399 -2.0853
C -1.5824 0.5212 1.2072
H 1.0727 5.6437 -1.5986
C -0.7539 4.5289 -1.1431
H -0.8804 -3.9139 -1.4009
C -0.1494 0.0050 1.0315
H -1.0193 2.5619 1.6582
C 0.1166 3.3375 -0.6801
H -1.0942 5.2423 -0.3952
C -0.5806 -2.0847 -0.3092
C 0.9305 3.4935 -1.9835
C 0.9525 -3.6210 1.4232
C -0.5625 2.0239 -0.3762
H -1.1387 1.7122 -1.2588
C 1.2386 -6.3365 0.8537
H 1.2630 -1.7989 2.5005
O 1.4614 0.7038 -0.6610
H 0.7288 3.6395 0.1744
C 0.3464 -4.2144 0.3229
H 0.1398 5.3211 -3.0700

C=C/C=C/OCC(=C)SC, C8H12OS:

Rotational constants (GHz): 1.917, 0.605, 0.556

22
C8H12OS
H -0.1601 2.7330 0.1086
C 0.3684 -1.2755 0.8243
H 2.0270 0.4065 -3.4309
H 2.3482 0.7117 -0.7593
C -0.3620 2.2233 -0.8246
H 0.4156 -2.3523 0.9139
C -0.5404 -0.5590 1.5007
H -1.0975 2.6519 -1.4891
C 0.2775 1.0899 -1.1292
C 1.3824 -0.4258 -3.1583
C 1.3917 0.5635 -0.2603
S -0.2075 0.1616 -2.5397
H 1.4090 1.1151 0.6832
H -1.4084 -2.2880 2.4756
H -3.1197 -1.0974 3.7212
H -0.6083 0.5141 1.3939
H 1.1568 -1.0041 -4.0508
C -1.4892 -1.2102 2.3849
H 1.8677 -1.0693 -2.4299
H -2.5456 0.5085 3.0084
O 1.3311 -0.8318 -0.0191
C -2.4367 -0.5658 3.0765